**Enthalpies of isomers of C10H17NO2Si, calculated (gas phase, 298.15 K, ±0.6 kcal/mol)**

isomer,enthalpy above the lowest of these (kcal/mol)
C=C(C)[C@@H]1C(=O)NC(=O)[C@H]1[Si](C)(C)C,0.0
C=CC[C@@H]1C(=O)NC(=O)[C@H]1[Si](C)(C)C,1.8
C[Si](C)(C)CC(=N)OCc1ccco1,34.9